## Calculated conformers (gas phase, atoms numbered as in the SMILES, hydrogens last, ±0.1 kcal/mol)

### O=C(CCC(=O)C(F)(F)F)[N+](=O)[O-]

| conformer | shape | ΔE (kcal/mol) |
| --- | --- | --- |
| 1 | O1-C2-C3-C4 -8°; C2-C3-C4-C5 -68°; C3-C4-C5-O6 -4°; C4-C5-C7-F8 179°; O1-C2-N11-O12 6° | 0.00 |
| 2 | O1-C2-C3-C4 0°; C2-C3-C4-C5 -179°; C3-C4-C5-O6 0°; C4-C5-C7-F8 -59°; O1-C2-N11-O12 0° | 1.04 |
| 3 | O1-C2-C3-C4 -138°; C2-C3-C4-C5 41°; C3-C4-C5-O6 -18°; C4-C5-C7-F8 -70°; O1-C2-N11-O12 -159° | 1.59 |
| 4 | O1-C2-C3-C4 -102°; C2-C3-C4-C5 178°; C3-C4-C5-O6 1°; C4-C5-C7-F8 62°; O1-C2-N11-O12 -5° | 1.87 |

### C=C[C@H](S/C=C\CC)N(C)C

| conformer | shape | ΔE (kcal/mol) |
| --- | --- | --- |
| 1 | C1-C2-C3-S4 -16°; C2-C3-S4-C5 143°; C3-S4-C5-C6 150°; C5-C6-C7-C8 -128°; C2-C3-N9-C10 64° | 0.00 |
| 2 | C1-C2-C3-S4 145°; C2-C3-S4-C5 -46°; C3-S4-C5-C6 -173°; C5-C6-C7-C8 -113°; C2-C3-N9-C10 -160° | 0.10 |
| 3 | C1-C2-C3-S4 -127°; C2-C3-S4-C5 175°; C3-S4-C5-C6 -157°; C5-C6-C7-C8 130°; C2-C3-N9-C10 52° | 1.09 |
| 4 | C1-C2-C3-S4 -127°; C2-C3-S4-C5 176°; C3-S4-C5-C6 -158°; C5-C6-C7-C8 -100°; C2-C3-N9-C10 52° | 1.12 |
| 5 | C1-C2-C3-S4 -130°; C2-C3-S4-C5 145°; C3-S4-C5-C6 155°; C5-C6-C7-C8 96°; C2-C3-N9-C10 -175° | 1.36 |